Calculated bond strengths (gas phase, 298.15 K, ±2 kJ/mol)

CC(=O)COc1cccc(S(C)(=O)=O)c1:

| bond | radicals formed | bond dissociation enthalpy (kJ/mol) |
| --- | --- | --- |
| C-H | CC(=O)COc1cc[c]c(S(C)(=O)=O)c1 + hydrogen atom ([H]) | 483 |
| C-H | CC(=O)COc1[c]c(S(C)(=O)=O)ccc1 + hydrogen atom ([H]) | 476 |
| C-H | CC(=O)COc1c[c]cc(S(C)(=O)=O)c1 + hydrogen atom ([H]) | 473 |
| C-H | CC(=O)COc1[c]ccc(S(C)(=O)=O)c1 + hydrogen atom ([H]) | 473 |
| C-H | [CH2]S(=O)(=O)c1cccc(OCC(C)=O)c1 + hydrogen atom ([H]) | 437 |
| C-O | CC(=O)C[O] + CS(=O)(=O)c1c[c]ccc1 | 423 |
| C-H | [CH2]C(=O)COc1cccc(S(C)(=O)=O)c1 + hydrogen atom ([H]) | 401 |
| C-H | CC(=O)[CH]Oc1cccc(S(C)(=O)=O)c1 + hydrogen atom ([H]) | 365 |
| C-C | methyl radical ([CH3]) + CS(=O)(=O)c1cccc(OC[C]=O)c1 | 356 |
| C-S | CC(=O)COc1c[c]ccc1 + C[S](=O)=O | 345 |
| C-C | acetyl radical (C[C]=O) + [CH2]Oc1cccc(S(C)(=O)=O)c1 | 334 |
| C-S | CC(=O)COc1cccc([S](=O)=O)c1 + methyl radical ([CH3]) | 301 |
| C-O | [CH2]C(C)=O + CS(=O)(=O)c1cccc([O])c1 | 259 |

COc1cc(=O)cco1:

| bond | radicals formed | bond dissociation enthalpy (kJ/mol) |
| --- | --- | --- |
| C-H | COc1cc(=O)[c]co1 + hydrogen atom ([H]) | 489 |
| C-H | COc1[c]c(=O)cco1 + hydrogen atom ([H]) | 488 |
| C-H | COc1cc(=O)c[c]o1 + hydrogen atom ([H]) | 475 |
| C-O | methoxy radical (C[O]) + O=c1c[c]occ1 | 449 |
| C-H | [CH2]Oc1cc(=O)cco1 + hydrogen atom ([H]) | 419 |
| C-O | methyl radical ([CH3]) + [O]c1cc(=O)cco1 | 254 |

C#CCC(=C)O:

| bond | radicals formed | bond dissociation enthalpy (kJ/mol) |
| --- | --- | --- |
| C-H | [C]#CCC(=C)O + hydrogen atom ([H]) | 559 |
| C-H | [CH]=C(O)CC#C + hydrogen atom ([H]) | 476 |
| C-C | [C]#C + [CH2]C(=C)O | 470 |
| C-O | C#CC[C]=C + hydroxyl radical ([OH]) | 462 |
| C-C | C#C[CH2] + C=[C]O | 377 |
| O-H | C#CCC(=C)[O] + hydrogen atom ([H]) | 355 |
| C-H | C#C[CH]C(=C)O + hydrogen atom ([H]) | 340 |

CC(C)C=CC=NB(O)O:

| bond | radicals formed | bond dissociation enthalpy (kJ/mol) |
| --- | --- | --- |
| B-O | CC(C)C=CC=N[B]O + hydroxyl radical ([OH]) | 549 |
| O-H | CC(C)C=CC=NB([O])O + hydrogen atom ([H]) | 469 |
| C-H | CC(C)[C]=CC=NB(O)O + hydrogen atom ([H]) | 456 |
| B-N | CC(C)C=CC=[N] + O[B]O | 445 |
| C-H | CC(C)C=[C]C=NB(O)O + hydrogen atom ([H]) | 442 |
| C-H | [CH2]C(C)C=CC=NB(O)O + hydrogen atom ([H]) | 427 |
| C-C | [CH]=CC(C)C + [CH]=NB(O)O | 424 |
| C-C | isopropyl radical (C[CH]C) + [CH]=CC=NB(O)O | 423 |
| C-H | CC(C)C=C[C]=NB(O)O + hydrogen atom ([H]) | 392 |
| C-H | C[C](C)C=CC=NB(O)O + hydrogen atom ([H]) | 328 |
| C-C | methyl radical ([CH3]) + C[CH]C=CC=NB(O)O | 296 |

CC(C)CC(=O)c1cccc(N)c1:

| bond | radicals formed | bond dissociation enthalpy (kJ/mol) |
| --- | --- | --- |
| C-H | CC(C)CC(=O)c1cc[c]c(N)c1 + hydrogen atom ([H]) | 474 |
| C-H | CC(C)CC(=O)c1[c]ccc(N)c1 + hydrogen atom ([H]) | 472 |
| C-H | CC(C)CC(=O)c1[c]c(N)ccc1 + hydrogen atom ([H]) | 472 |
| C-H | CC(C)CC(=O)c1c[c]cc(N)c1 + hydrogen atom ([H]) | 471 |
| C-N | CC(C)CC(=O)c1c[c]ccc1 + amino radical ([NH2]) | 437 |
| C-H | [CH2]C(C)CC(=O)c1cccc(N)c1 + hydrogen atom ([H]) | 425 |
| C-C | CC(C)C[C]=O + Nc1c[c]ccc1 | 410 |
| C-H | C[C](C)CC(=O)c1cccc(N)c1 + hydrogen atom ([H]) | 405 |
| C-H | CC(C)[CH]C(=O)c1cccc(N)c1 + hydrogen atom ([H]) | 385 |
| N-H | CC(C)CC(=O)c1cccc([NH])c1 + hydrogen atom ([H]) | 383 |
| C-C | methyl radical ([CH3]) + C[CH]CC(=O)c1cccc(N)c1 | 369 |
| C-C | [CH2]C(C)C + Nc1cccc([C]=O)c1 | 353 |
| C-C | isopropyl radical (C[CH]C) + [CH2]C(=O)c1cccc(N)c1 | 345 |

CC1(NO)CCCCC1:

| bond | radicals formed | bond dissociation enthalpy (kJ/mol) |
| --- | --- | --- |
| C-H | [CH2]C1(NO)CCCCC1 + hydrogen atom ([H]) | 427 |
| C-H | CC1(NO)[CH]CCCC1 + hydrogen atom ([H]) | 416 |
| C-H | CC1(NO)CC[CH]CC1 + hydrogen atom ([H]) | 414 |
| C-H | CC1(NO)C[CH]CCC1 + hydrogen atom ([H]) | 413 |
| C-C | methyl radical ([CH3]) + ON[C]1CCCCC1 | 355 |
| N-H | CC1([N]O)CCCCC1 + hydrogen atom ([H]) | 341 |
| O-H | CC1(N[O])CCCCC1 + hydrogen atom ([H]) | 309 |
| C-N | C[C]1CCCCC1 + [NH]O | 292 |
| N-O | CC1([NH])CCCCC1 + hydroxyl radical ([OH]) | 264 |

CC(=O)OCBC1CO1:

| bond | radicals formed | bond dissociation enthalpy (kJ/mol) |
| --- | --- | --- |
| C-B | [BH]COC(C)=O + [CH]1CO1 | 453 |
| B-H | CC(=O)OC[B]C1CO1 + hydrogen atom ([H]) | 439 |
| C-H | CC(=O)OCBC1[CH]O1 + hydrogen atom ([H]) | 431 |
| C-B | [CH2]OC(C)=O + [BH]C1CO1 | 422 |
| C-H | [CH2]C(=O)OCBC1CO1 + hydrogen atom ([H]) | 412 |
| C-O | acetyl radical (C[C]=O) + [O]CBC1CO1 | 402 |
| C-C | methyl radical ([CH3]) + O=[C]OCBC1CO1 | 393 |
| C-H | CC(=O)O[CH]BC1CO1 + hydrogen atom ([H]) | 351 |
| C-H | CC(=O)OCB[C]1CO1 + hydrogen atom ([H]) | 350 |
| C-O | CC([O])=O + [CH2]BC1CO1 | 327 |

CCN1CC1N(C)C:

| bond | radicals formed | bond dissociation enthalpy (kJ/mol) |
| --- | --- | --- |
| C-H | CCN1[CH]C1N(C)C + hydrogen atom ([H]) | 430 |
| C-H | [CH2]CN1CC1N(C)C + hydrogen atom ([H]) | 428 |
| C-H | CCN1C[C]1N(C)C + hydrogen atom ([H]) | 413 |
| C-H | C[CH]N1CC1N(C)C + hydrogen atom ([H]) | 396 |
| C-H | [CH2]N(C)C1CN1CC + hydrogen atom ([H]) | 387 |
| C-N | CCN1[CH]C1 + C[N]C | 368 |
| C-C | methyl radical ([CH3]) + [CH2]N1CC1N(C)C | 361 |
| C-N | ethyl radical ([CH2]C) + CN(C)C1C[N]1 | 338 |
| C-N | CCN1CC1[N]C + methyl radical ([CH3]) | 322 |